**Calculated proton affinities (isolated molecules, 298.15 K, ±2 kJ/mol)**

COC(O)C(=O)OCC1CC1

ion formed: atom; proton affinity (kJ/mol)
COC(O)C(=[OH+])OCC1CC1: O; 848.5
C[OH+]C(O)C(=O)OCC1CC1: O; 820.3
COC(O)C(=O)[OH+]CC1CC1: O; 781.7

COC(O)C(=O)OCCO

COC(O)C(=[OH+])OCCO: O; 850.7
C[OH+]C(O)C(=O)OCCO: O; 845.1
COC([OH2+])C(=O)OCCO: O; 811.7
COC(O)C(=O)[OH+]CCO: O; 781.8

COC(O)C(=O)OCCc1ccccc1

COC(O)C(=[OH+])OCCc1ccccc1: O; 852.6
C[OH+]C(O)C(=O)OCCc1ccccc1: O; 845.0
COC(O)C(=O)[OH+]CCc1ccccc1: O; 790.3

COC(O)C(=O)OCCl

COC(O)C(=[OH+])OCCl: O; 807.6
C[OH+]C(O)C(=O)OCCl: O; 792.2
COC([OH2+])C(=O)OCCl: O; 779.2
COC(O)C(=O)[OH+]CCl: O; 736.9

COC(O)C(=O)OCF

COC(O)C(=[OH+])OCF: O; 802.2
C[OH+]C(O)C(=O)OCF: O; 790.5
COC([OH2+])C(=O)OCF: O; 776.3
COC(O)C(=O)[OH+]CF: O; 733.3

COC(O)C(=O)OCN

COC(O)C(=O)OC[NH3+]: N; 874.3

COC(O)C(=O)OCN(C)C

COC(O)C(=O)OC[NH+](C)C: N; 929.1

COC(O)C(=O)OCO

COC(O)C(=[OH+])OCO: O; 824.1
C[OH+]C(O)C(=O)OCO: O; 800.4
COC([OH2+])C(=O)OCO: O; 788.0
COC(O)C(=O)[OH+]CO: O; 748.5